Calculated bonds broken and formed (isolated molecules, 298.15 K, bond dissociation enthalpies in kcal/mol, ±0.6 kcal/mol)

COC(=O)c1cnc(NC(C)=O)cn1 + water (O) -> COC(=O)c1cnc(O)cn1 + acetamide (CC(N)=O): ΔH 2.7 kcal/mol
  broken: C-N in COC(=O)c1cnc(NC(C)=O)cn1 111.0, O-H in water (O) 118.6
  formed: C-O in COC(=O)c1cnc(O)cn1 115.3, N-H in acetamide (CC(N)=O) 111.6

COC(=O)c1cnc(OC)cn1 + hydrogen sulfide (S) -> methanethiol (CS) + COC(=O)c1cnc(O)cn1: ΔH -6.2 kcal/mol
  broken: C-O in COC(=O)c1cnc(OC)cn1 74.6, S-H in hydrogen sulfide (S) 90.9
  formed: C-S in methanethiol (CS) 74.4, O-H in COC(=O)c1cnc(O)cn1 97.3

COC(=O)c1cnc([N+](=O)[O-])cn1 + chlorine (ClCl) -> O=C(OCCl)c1cnc([N+](=O)[O-])cn1 + hydrogen chloride (Cl): ΔH -27.1 kcal/mol
  broken: C-H in COC(=O)c1cnc([N+](=O)[O-])cn1 99.6, Cl-Cl in chlorine (ClCl) 57.8
  formed: C-Cl in O=C(OCCl)c1cnc([N+](=O)[O-])cn1 81.5, H-Cl in hydrogen chloride (Cl) 103.0

COC(=O)c1cnccn1 + hydrogen peroxide (OO) -> Oc1cnccn1 + COC(=O)O: ΔH -76.5 kcal/mol
  broken: C-C in COC(=O)c1cnccn1 99.5, O-O in hydrogen peroxide (OO) 50.1
  formed: C-O in Oc1cnccn1 114.2, C-O in COC(=O)O 111.9